Electron affinities of radicals, computed (isolated molecules, 298.15 K, ±1.9 kJ/mol)

radical: anion; electron affinity (kJ/mol)
- [O]CCn1cnnc1: [O-]CCn1cnnc1; 268
- [O]CCn1cnnn1: [O-]CCn1cnnn1; 284